## Heats of reaction (computed, isolated molecules, 298.15 K, ±0.7 kcal/mol)

reaction: type; ΔH (kcal/mol); Gibbs energy of reaction (kcal/mol)
CC(C)(C)N1CCNCC1 + methane (C) = ethane (CC) + CC(C)N1CCNCC1: exchange of groups with methane; 3.5; 2.1
CC(C)(C)N1CCNCC1 + chlorine (ClCl) = CC(C)(C)N1CCNCC1Cl + hydrogen chloride (Cl): chlorination of a saturated carbon; -37.5; -36.6
CC(C)(C)N1CCNCC1 + chlorine (ClCl) = CC(C)(C)N1CCNC(Cl)C1 + hydrogen chloride (Cl): chlorination of a saturated carbon; -32.7; -32.1